# Calculated enthalpies of isomers of C10H11NO3S (isolated molecules, 298.15 K, from a machine-learned potential, ±3 kJ/mol)

isomer: ΔH relative to the lowest isomer listed (kJ/mol)
- C#Cc1cccc(S(=O)(=O)NCOC)c1: 145.4
- C#CCNS(=O)(=O)c1cccc(CO)c1: 137.9
- O=CC[C@H](CS)c1ccc([N+](=O)[O-])cc1: 180.7
- C#Cc1cccc(S(=O)(=O)NCCO)c1: 112.7
- C[S@](=O)CC(=O)C(=O)Cc1ccncc1: 26.3
- CS(=O)(=O)/C=N/C(=O)Cc1ccccc1: 0.0
- CSC[C@H](C=O)c1ccc([N+](=O)[O-])cc1: 196.1
- C#CCNS(=O)(=O)c1cccc(OC)c1: 159.7